Geometry, calculated (gas phase, Å, at the energy minimum)

O=C(CBr)NCF, C3H5BrFNO:

12
O=C(CBr)NCF C3H5BrFNO
O 1.6115 -0.4412 0.5782
C 0.5240 -0.4873 0.0435
C 0.2099 -1.7022 -0.8089
Br -1.5536 -1.7763 -1.6157
N -0.4313 0.4706 0.1784
C -0.1620 1.6786 0.8691
F 0.3019 2.6506 -0.0018
H 0.9277 -1.7417 -1.6208
H 0.3116 -2.5878 -0.1919
H -1.2778 0.3796 -0.3564
H -1.0736 2.0608 1.3186
H 0.6117 1.4964 1.6077

Rotational constants (GHz): 3.374, 0.784, 0.667

O=C(CBr)NCc1ccccc1, C9H10BrNO:

22
O=C(CBr)NCc1ccccc1 C9H10BrNO
O 0.0687 2.4212 1.4505
C -0.8379 1.6163 1.5945
C -2.2288 2.1802 1.8188
Br -3.6848 0.9006 1.9545
N -0.6783 0.2820 1.5896
C 0.6161 -0.3251 1.3246
C 0.8057 -0.6792 -0.1277
C 0.9849 0.3318 -1.0744
C 1.1364 0.0124 -2.4172
C 1.1145 -1.3179 -2.8284
C 0.9410 -2.3277 -1.8910
C 0.7866 -2.0066 -0.5451
H -2.4680 2.8375 0.9907
H -2.2255 2.7468 2.7434
H -1.5018 -0.2949 1.6173
H 1.3666 0.3962 1.6412
H 0.7078 -1.2165 1.9430
H 1.0052 1.3634 -0.7480
H 1.2775 0.8000 -3.1439
H 1.2346 -1.5635 -3.8740
H 0.9262 -3.3622 -2.2037
H 0.6534 -2.7949 0.1852

Rotational constants (GHz): 1.294, 0.294, 0.272

O=C(CC(=O)OO)NCCO, C5H9NO5:

20
O=C(CC(=O)OO)NCCO C5H9NO5
O 0.6191 -1.7117 0.6883
C 0.4720 -0.5272 0.4175
C 1.4274 0.4860 1.0428
C 1.6400 1.7631 0.2889
O 0.7944 2.4517 -0.2390
O 2.9353 2.0956 0.2797
O 3.1390 3.3453 -0.3989
N -0.5072 -0.0468 -0.3596
C -1.4580 -0.9046 -1.0586
C -2.3958 -1.6894 -0.1463
O -1.8635 -2.9182 0.2830
H 2.3739 -0.0173 1.2130
H 1.0165 0.7567 2.0177
H 2.2205 3.5555 -0.6654
H -0.5244 0.9472 -0.5226
H -0.9168 -1.6100 -1.6905
H -2.0398 -0.2464 -1.7007
H -3.3017 -1.9252 -0.7043
H -2.6803 -1.0532 0.6997
H -0.9506 -2.7512 0.5556

Rotational constants (GHz): 3.166, 0.466, 0.422